## Bond lengths and angles, computed (isolated molecules, atoms numbered as in the SMILES, hydrogens last)

### O=C(Oc1cc[nH]c1/C=N\O)c1ccccn1

bond: length (Å)
O1=C2: 1.203
C2-O3: 1.339
O3-C4: 1.375
C4:C5: 1.409
C5:C6: 1.382
C6:N7: 1.355
N7:C8: 1.373
C8-C9: 1.436
C9=N10: 1.284
N10-O11: 1.416
C2-C12: 1.499
C12:C13: 1.392
C13:C14: 1.387
C14:C15: 1.388
C15:C16: 1.392
C16:N17: 1.333
C8:C4: 1.389
N17:C12: 1.335

angle: value (degrees)
O1-C2-O3: 125.4
O1-C2-C12: 123.1
O3-C2-C12: 111.5
C2-O3-C4: 121.2
O3-C4-C5: 132.3
O3-C4-C8: 118.5
C5-C4-C8: 109.3
C4-C5-C6: 105.4
C5-C6-N7: 109.2
C6-N7-C8: 110.0
N7-C8-C9: 127.1
N7-C8-C4: 106.0
C9-C8-C4: 126.9
C8-C9-N10: 130.1

### O=C(Oc1cc[nH]c1C[C@@H]1CNCO[C@@H]1F)[C@H]1O[C@@H](Cl)C[C@@H]1NO

bond: length (Å)
O1=C2: 1.192
C2-O3: 1.364
O3-C4: 1.392
C4:C5: 1.413
C5:C6: 1.374
C6:N7: 1.369
N7:C8: 1.370
C8-C9: 1.490
C9-C10: 1.531
C10-C11: 1.525
C11-N12: 1.459
N12-C13: 1.426
C13-O14: 1.442
O14-C15: 1.371
C15-F16: 1.412
C2-C17: 1.513
C17-O18: 1.418
O18-C19: 1.386
C19-Cl20: 1.824
C19-C21: 1.513
C21-C22: 1.522
C22-N23: 1.452
N23-O24: 1.439
C8:C4: 1.371
C15-C10: 1.522
C22-C17: 1.541

angle: value (degrees)
O1-C2-O3: 125.4
O1-C2-C17: 127.2
O3-C2-C17: 107.3
C2-O3-C4: 115.7
O3-C4-C5: 127.0
O3-C4-C8: 123.1
C5-C4-C8: 109.9
C4-C5-C6: 105.7
C5-C6-N7: 108.2
C6-N7-C8: 110.5
N7-C8-C9: 123.7
N7-C8-C4: 105.7
C9-C8-C4: 130.5
C8-C9-C10: 113.7